**Calculated electron affinities of radicals (gas phase, 298.15 K, machine-learned potential, ±0.5 kcal/mol)**

radical: anion, electron affinity (kcal/mol)
CN=C(CC[NH])OC: CN=C(CC[NH-])OC, 22.8